# Bond dissociation enthalpies (computed, gas phase, 298.15 K, ±0.5 kcal/mol)

## CC(C)(C)CCCCCS

| bond | radicals formed | bond dissociation enthalpy (kcal/mol) |
| --- | --- | --- |
| C-C | methyl radical ([CH3]) + C[C](C)CCCCCS | 86.9 |
| C-C | tert-butyl radical (C[C](C)C) + [CH2]CCCCS | 85.8 |
| C-C | [CH2]C(C)(C)C + [CH2]CCCS | 88.7 |
| C-C | [CH2]CC(C)(C)C + [CH2]CCS | 88.2 |
| C-C | [CH2]CCC(C)(C)C + [CH2]CS | 88.3 |
| C-C | [CH2]CCCC(C)(C)C + [CH2]S | 83.2 |
| C-S | [CH2]CCCCC(C)(C)C + sulfanyl radical ([SH]) | 74.7 |
| C-H | [CH2]C(C)(C)CCCCCS + hydrogen atom ([H]) | 102.6 |
| C-H | CC(C)(C)[CH]CCCCS + hydrogen atom ([H]) | 99.4 |
| C-H | CC(C)(C)C[CH]CCCS + hydrogen atom ([H]) | 98.4 |
| C-H | CC(C)(C)CC[CH]CCS + hydrogen atom ([H]) | 98.7 |
| C-H | CC(C)(C)CCC[CH]CS + hydrogen atom ([H]) | 97.8 |
| C-H | CC(C)(C)CCCC[CH]S + hydrogen atom ([H]) | 93.9 |
| S-H | CC(C)(C)CCCCC[S] + hydrogen atom ([H]) | 86.8 |

## CC(C)(C)CCCCCS(C)(=O)=O

| bond | radicals formed | bond dissociation enthalpy (kcal/mol) |
| --- | --- | --- |
| C-C | methyl radical ([CH3]) + C[C](C)CCCCCS(C)(=O)=O | 86.9 |
| C-C | tert-butyl radical (C[C](C)C) + [CH2]CCCCS(C)(=O)=O | 85.6 |
| C-C | [CH2]C(C)(C)C + [CH2]CCCS(C)(=O)=O | 88.6 |
| C-C | [CH2]CC(C)(C)C + [CH2]CCS(C)(=O)=O | 88.4 |
| C-C | [CH2]CCC(C)(C)C + [CH2]CS(C)(=O)=O | 88.2 |
| C-C | [CH2]CCCC(C)(C)C + [CH2]S(C)(=O)=O | 92.4 |
| C-S | [CH2]CCCCC(C)(C)C + C[S](=O)=O | 72.0 |
| C-S | CC(C)(C)CCCCC[S](=O)=O + methyl radical ([CH3]) | 71.3 |
| C-H | [CH2]C(C)(C)CCCCCS(C)(=O)=O + hydrogen atom ([H]) | 102.1 |
| C-H | CC(C)(C)[CH]CCCCS(C)(=O)=O + hydrogen atom ([H]) | 99.0 |
| C-H | CC(C)(C)C[CH]CCCS(C)(=O)=O + hydrogen atom ([H]) | 97.6 |
| C-H | CC(C)(C)CC[CH]CCS(C)(=O)=O + hydrogen atom ([H]) | 98.8 |
| C-H | CC(C)(C)CCC[CH]CS(C)(=O)=O + hydrogen atom ([H]) | 96.8 |
| C-H | CC(C)(C)CCCC[CH]S(C)(=O)=O + hydrogen atom ([H]) | 99.8 |
| C-H | [CH2]S(=O)(=O)CCCCCC(C)(C)C + hydrogen atom ([H]) | 104.3 |

## CC(C)CCCCCBr

| bond | radicals formed | bond dissociation enthalpy (kcal/mol) |
| --- | --- | --- |
| C-C | methyl radical ([CH3]) + C[CH]CCCCCBr | 87.9 |
| C-C | isopropyl radical (C[CH]C) + [CH2]CCCCBr | 87.2 |
| C-C | [CH2]C(C)C + [CH2]CCCBr | 88.6 |
| C-C | [CH2]CC(C)C + [CH2]CCBr | 89.1 |
| C-C | [CH2]CCC(C)C + [CH2]CBr | 87.2 |
| C-C | [CH2]CCCC(C)C + [CH2]Br | 89.9 |
| C-Br | [CH2]CCCCC(C)C + bromine atom ([Br]) | 71.4 |
| C-H | [CH2]C(C)CCCCCBr + hydrogen atom ([H]) | 101.9 |
| C-H | C[C](C)CCCCCBr + hydrogen atom ([H]) | 96.7 |
| C-H | CC(C)[CH]CCCCBr + hydrogen atom ([H]) | 99.1 |
| C-H | CC(C)C[CH]CCCBr + hydrogen atom ([H]) | 98.3 |
| C-H | CC(C)CC[CH]CCBr + hydrogen atom ([H]) | 99.3 |
| C-H | CC(C)CCC[CH]CBr + hydrogen atom ([H]) | 95.9 |
| C-H | CC(C)CCCC[CH]Br + hydrogen atom ([H]) | 98.7 |

## CC(C)CCCCCC#N

| bond | radicals formed | bond dissociation enthalpy (kcal/mol) |
| --- | --- | --- |
| C-C | methyl radical ([CH3]) + C[CH]CCCCCC#N | 88.7 |
| C-C | isopropyl radical (C[CH]C) + [CH2]CCCCC#N | 87.3 |
| C-C | [CH2]C(C)C + [CH2]CCCC#N | 88.6 |
| C-C | [CH2]CC(C)C + [CH2]CCC#N | 89.3 |
| C-C | [CH2]CCC(C)C + [CH2]CC#N | 90.8 |
| C-C | [CH2]CCCC(C)C + [CH2]C#N | 83.6 |
| C-C | [CH2]CCCCC(C)C + [C]#N | 121.5 |
| C-H | [CH2]C(C)CCCCCC#N + hydrogen atom ([H]) | 101.7 |
| C-H | C[C](C)CCCCCC#N + hydrogen atom ([H]) | 96.8 |
| C-H | CC(C)[CH]CCCCC#N + hydrogen atom ([H]) | 99.1 |
| C-H | CC(C)C[CH]CCCC#N + hydrogen atom ([H]) | 98.7 |
| C-H | CC(C)CC[CH]CCC#N + hydrogen atom ([H]) | 99.3 |
| C-H | CC(C)CCC[CH]CC#N + hydrogen atom ([H]) | 100.1 |
| C-H | CC(C)CCCC[CH]C#N + hydrogen atom ([H]) | 93.2 |

## CC(C)CCCCCC(C)C

| bond | radicals formed | bond dissociation enthalpy (kcal/mol) |
| --- | --- | --- |
| C-C | methyl radical ([CH3]) + C[CH]CCCCCC(C)C | 87.3 |
| C-C | isopropyl radical (C[CH]C) + [CH2]CCCCC(C)C | 86.5 |
| C-C | [CH2]C(C)C + [CH2]CCCC(C)C | 88.0 |
| C-C | [CH2]CC(C)C + [CH2]CCC(C)C | 88.1 |
| C-H | [CH2]C(C)CCCCCC(C)C + hydrogen atom ([H]) | 101.6 |
| C-H | C[C](C)CCCCCC(C)C + hydrogen atom ([H]) | 96.6 |
| C-H | CC(C)[CH]CCCCC(C)C + hydrogen atom ([H]) | 98.8 |
| C-H | CC(C)C[CH]CCCC(C)C + hydrogen atom ([H]) | 98.2 |
| C-H | CC(C)CC[CH]CCC(C)C + hydrogen atom ([H]) | 98.3 |

## CC(C)CCCCCC1CC1

| bond | radicals formed | bond dissociation enthalpy (kcal/mol) |
| --- | --- | --- |
| C-C | methyl radical ([CH3]) + C[CH]CCCCCC1CC1 | 87.9 |
| C-C | isopropyl radical (C[CH]C) + [CH2]CCCCC1CC1 | 87.1 |
| C-C | [CH2]C(C)C + [CH2]CCCC1CC1 | 88.6 |
| C-C | [CH2]CC(C)C + [CH2]CCC1CC1 | 88.7 |
| C-C | [CH2]CCC(C)C + [CH2]CC1CC1 | 88.9 |
| C-C | [CH2]CCCC(C)C + [CH2]C1CC1 | 86.2 |
| C-C | [CH2]CCCCC(C)C + [CH]1CC1 | 98.2 |
| C-H | [CH2]C(C)CCCCCC1CC1 + hydrogen atom ([H]) | 101.6 |
| C-H | C[C](C)CCCCCC1CC1 + hydrogen atom ([H]) | 96.7 |
| C-H | CC(C)[CH]CCCCC1CC1 + hydrogen atom ([H]) | 99.3 |
| C-H | CC(C)C[CH]CCCC1CC1 + hydrogen atom ([H]) | 98.7 |
| C-H | CC(C)CC[CH]CCC1CC1 + hydrogen atom ([H]) | 98.9 |
| C-H | CC(C)CCC[CH]CC1CC1 + hydrogen atom ([H]) | 99.0 |
| C-H | CC(C)CCCC[CH]C1CC1 + hydrogen atom ([H]) | 97.5 |
| C-H | CC(C)CCCCC[C]1CC1 + hydrogen atom ([H]) | 106.1 |
| C-H | CC(C)CCCCCC1[CH]C1 + hydrogen atom ([H]) | 108.7 |